# Tautomers (calculated, gas phase, 298.15 K, from a machine-learned potential, ±1.4 kJ/mol)

| tautomer A | tautomer B | ΔH (A to B) (kJ/mol) | ΔG (A to B) (kJ/mol) | B at equilibrium (%) |
| --- | --- | --- | --- | --- |
| CC(=O)C(=O)CO | CC(=O)C(O)=CO | -12.4 | -10.1 | 98 |
| CC(=O)C(=O)CO | CC(O)=C(O)C=O | -6.7 | -1.6 | 66 |
| CC(=O)C(=O)CO | CC(=O)C(O)C=O | -1.5 | 0.2 | 48 |
| CC(=O)C(=O)CO | CC(O)C(=O)C=O | 22.9 | 24.6 | <1 |